Bond dissociation enthalpies (computed, isolated molecules, 298.15 K, some bonds left out, from a machine-learned potential, ±0.6 kcal/mol)

CC(=O)NCP(C)c1cccc(C)c1[N+](=O)[O-]

bond	radicals formed	bond dissociation enthalpy (kcal/mol)
C-H	CC(=O)NCP(C)c1cc[c]c(C)c1[N+](=O)[O-] + hydrogen atom, [H]	113.5
C-H	CC(=O)NCP(C)c1c[c]cc(C)c1[N+](=O)[O-] + hydrogen atom, [H]	112.9
C-H	CC(=O)NCP(C)c1[c]ccc(C)c1[N+](=O)[O-] + hydrogen atom, [H]	112.0
C-C	CC(=O)NCP(C)c1ccc[c]c1[N+](=O)[O-] + methyl radical, [CH3]	106.0
N-H	CC(=O)[N]CP(C)c1cccc(C)c1[N+](=O)[O-] + hydrogen atom, [H]	105.7
C-H	[CH2]C(=O)NCP(C)c1cccc(C)c1[N+](=O)[O-] + hydrogen atom, [H]	98.4
C-H	[CH2]P(CNC(C)=O)c1cccc(C)c1[N+](=O)[O-] + hydrogen atom, [H]	98.2
C-N	acetyl radical, C[C]=O + Cc1cccc(P(C)C[NH])c1[N+](=O)[O-]	95.8
C-H	[CH2]c1cccc(P(C)CNC(C)=O)c1[N+](=O)[O-] + hydrogen atom, [H]	91.0
C-N	CC([NH])=O + [CH2]P(C)c1cccc(C)c1[N+](=O)[O-]	90.7
C-C	methyl radical, [CH3] + Cc1cccc(P(C)CN[C]=O)c1[N+](=O)[O-]	88.9
C-H	CC(=O)N[CH]P(C)c1cccc(C)c1[N+](=O)[O-] + hydrogen atom, [H]	88.8
C-P	C[P]CNC(C)=O + Cc1ccc[c]c1[N+](=O)[O-]	88.5
C-P	CC(=O)NC[P]c1cccc(C)c1[N+](=O)[O-] + methyl radical, [CH3]	72.8
C-P	[CH2]NC(C)=O + C[P]c1cccc(C)c1[N+](=O)[O-]	65.3

CN(C)COC(=O)C(N)S(C)(=O)=O

bond	radicals formed	bond dissociation enthalpy (kcal/mol)
C-H	[CH2]S(=O)(=O)C(N)C(=O)OCN(C)C + hydrogen atom, [H]	104.5
N-H	CN(C)COC(=O)C([NH])S(C)(=O)=O + hydrogen atom, [H]	104.0
C-O	CN(C)C[O] + CS(=O)(=O)C(N)[C]=O	102.6
C-H	CN(C)[CH]OC(=O)C(N)S(C)(=O)=O + hydrogen atom, [H]	96.9
C-H	[CH2]N(C)COC(=O)C(N)S(C)(=O)=O + hydrogen atom, [H]	93.5
C-O	[CH2]N(C)C + CS(=O)(=O)C(N)C([O])=O	89.5
C-N	CN(C)COC(=O)[CH]S(C)(=O)=O + amino radical, [NH2]	87.8
C-N	C[N]C + [CH2]OC(=O)C(N)S(C)(=O)=O	85.5
C-H	CN(C)COC(=O)[C](N)S(C)(=O)=O + hydrogen atom, [H]	85.2
C-N	methyl radical, [CH3] + C[N]COC(=O)C(N)S(C)(=O)=O	82.5
C-C	CN(C)CO[C]=O + CS(=O)(=O)[CH]N	79.8
C-S	CN(C)COC(=O)[CH]N + C[S](=O)=O	52.6